Electron affinities of radicals (computed, gas phase, 298.15 K, from a machine-learned potential, ±0.5 kcal/mol)

radical,anion,electron affinity (kcal/mol)
C=C(C)CC(F)CC[O],C=C(C)CC(F)CC[O-],51.4